# Reaction enthalpies from bond strengths, calculated (isolated molecules, 298.15 K, bond dissociation enthalpies in kcal/mol, ±0.6 kcal/mol)

C=CC=C(C=O)CN + [H][H] (hydrogen) → CN (methylamine) + C=CC=CC=O: ΔH -5.0 kcal/mol
  broken: C-C in C=CC=C(C=O)CN 97.0, H-H in [H][H] (hydrogen) 104.1
  formed: C-H in CN (methylamine) 92.7, C-H in C=CC=CC=O 113.4

CCc1ccc2cc(C(C)C)oc2c1 + F (hydrogen fluoride) → CF (fluoromethane) + CCc1ccc2cc(CC)oc2c1: ΔH 15.6 kcal/mol
  broken: C-C in CCc1ccc2cc(C(C)C)oc2c1 73.8, F-H in F (hydrogen fluoride) 136.3
  formed: C-F in CF (fluoromethane) 110.3, C-H in CCc1ccc2cc(CC)oc2c1 84.2

O=CC1CCC(C(F)(F)F)CC1 + N (ammonia) → NC1CC(C=O)CCC1C(F)(F)F + [H][H] (hydrogen): ΔH 18.0 kcal/mol
  broken: C-H in O=CC1CCC(C(F)(F)F)CC1 100.2, N-H in N (ammonia) 107.2
  formed: C-N in NC1CC(C=O)CCC1C(F)(F)F 85.3, H-H in [H][H] (hydrogen) 104.1

O=C1CCC(C2CO2)N1 + S (hydrogen sulfide) → O=C1CCC(S)N1 + C1CO1 (ethylene oxide): ΔH 8.8 kcal/mol
  broken: C-C in O=C1CCC(C2CO2)N1 90.6, S-H in S (hydrogen sulfide) 90.9
  formed: C-S in O=C1CCC(S)N1 68.8, C-H in C1CO1 (ethylene oxide) 103.9

COC(=O)c1cc2cccc(C3CC3)c2[nH]1 + [H][H] (hydrogen) → O=Cc1cc2cccc(C3CC3)c2[nH]1 + CO (methanol): ΔH 7.9 kcal/mol
  broken: C-O in COC(=O)c1cc2cccc(C3CC3)c2[nH]1 101.0, H-H in [H][H] (hydrogen) 104.1
  formed: C-H in O=Cc1cc2cccc(C3CC3)c2[nH]1 92.5, O-H in CO (methanol) 104.7